# Geometry, computed (gas phase, Å, at the energy minimum)

## O=[N+]([O-])[C@@H]1COO1, C2H3NO4

10
O=[N+]([O-])[C@@H]1COO1 C2H3NO4
H 1.39 -0.97 1.17
O -0.49 -0.20 1.73
H -0.01 -1.67 0.28
H 1.18 1.01 -0.40
N -0.62 0.37 -1.23
C 0.30 0.50 -0.03
O -1.63 1.03 -1.27
O -0.32 1.13 1.06
C 0.41 -0.78 0.75
O -0.21 -0.41 -2.08

Rotational constants (GHz): 5.605, 2.354, 1.915

## COc1c[nH]c2cc(CN)ccc12, C10H12N2O

25
COc1c[nH]c2cc(CN)ccc12 C10H12N2O
H -2.94 2.22 -2.05
C -0.38 0.21 0.86
H -0.93 -0.88 -2.78
C 0.69 -0.35 0.13
C -3.15 0.22 -1.71
H 3.70 -1.38 2.52
H -2.50 1.31 -3.31
H -3.41 -0.65 -2.32
H 4.17 0.24 1.97
N -3.20 1.40 -2.58
C 4.00 -0.79 1.66
H -3.93 0.33 -0.96
H 1.96 0.30 3.13
C -1.82 -0.01 -1.03
O 3.03 -0.86 0.64
H 4.92 -1.20 1.24
C 0.49 -0.75 -1.20
C 1.82 -0.38 1.02
C -0.76 -0.57 -1.76
H -2.46 0.81 0.85
N 0.08 0.50 2.12
H -0.46 0.93 2.84
H 1.30 -1.19 -1.76
C -1.64 0.39 0.29
C 1.42 0.15 2.22

Rotational constants (GHz): 2.238, 0.426, 0.371

## C=CCOC(=O)c1cccc(C#N)c1, C11H9NO2

23
C=CCOC(=O)c1cccc(C#N)c1 C11H9NO2
C 1.11 3.14 0.90
H 2.48 3.09 2.56
C -0.86 0.28 -0.53
H -2.05 -2.69 -0.39
C 1.81 2.52 1.93
H -1.03 -1.37 -2.99
C 0.24 2.39 0.11
H 0.66 -0.65 1.55
C 0.79 0.40 1.37
O -1.49 0.78 -1.43
C -1.25 -2.18 -2.31
H -0.31 2.85 -0.70
H -2.77 -1.23 -1.13
H 1.23 4.19 0.72
N 2.97 0.01 4.08
C -1.85 -1.81 -1.00
C 0.08 1.03 0.34
O -0.94 -1.02 -0.20
C -1.01 -3.45 -2.65
H -0.60 -3.70 -3.62
C 2.38 0.52 3.22
C 1.65 1.16 2.16
H -1.23 -4.26 -1.97

Rotational constants (GHz): 1.269, 0.359, 0.292

## COC(C)(C)CNC(C)=O, C7H15NO2

25
COC(C)(C)CNC(C)=O C7H15NO2
H 1.32 -0.64 -0.67
H -0.31 -0.89 -2.78
H -1.93 -2.46 -0.53
H -2.80 -1.21 0.38
H 0.13 1.96 0.06
H 0.95 -1.83 0.58
H 0.49 -2.14 -1.10
C -1.27 -0.49 -2.43
C -0.65 0.30 1.08
H -2.00 -1.30 -2.41
N 0.31 1.35 0.84
O 1.88 0.55 2.26
H 3.00 2.86 1.78
H -0.33 -0.22 1.99
H -1.58 -2.23 1.17
C -0.75 -0.69 -0.08
O -1.15 0.14 -1.18
H -1.63 0.74 1.25
C 2.47 2.44 0.92
H 1.95 3.24 0.39
H 3.21 1.99 0.26
C -1.83 -1.71 0.25
C 1.54 1.36 1.41
C 0.58 -1.37 -0.34
H -1.61 0.27 -3.13

Rotational constants (GHz): 2.339, 0.766, 0.690

## CS(=O)(=O)[C@@](CN)(COCCO)n1nc(N)nc1Cl, C8H16ClN5O4S

35
CS(=O)(=O)[C@@](CN)(COCCO)n1nc(N)nc1Cl C8H16ClN5O4S
H -0.69 0.60 2.93
O -2.28 1.35 0.69
O -1.29 0.05 -1.95
H -1.20 2.30 -4.43
H -0.30 -3.08 0.84
N 0.95 -1.38 1.96
H 3.57 -2.06 3.65
N 3.03 -0.52 1.71
N 1.01 -0.59 0.82
N 2.58 -1.90 3.60
H -0.35 0.04 -3.80
C -0.31 1.45 2.38
Cl 2.83 0.95 -0.47
C -1.13 2.01 -3.38
C 2.27 -0.10 0.73
H 0.31 -1.25 -1.69
H -1.54 -1.26 1.55
C 2.18 -1.30 2.43
H 0.77 1.51 2.43
S -0.85 1.35 0.69
H -1.97 2.44 -2.84
O 0.10 2.52 -2.90
C -1.30 -1.35 0.49
H -1.64 -3.27 -0.08
H -0.76 2.38 2.74
H -2.18 -1.07 -0.08
O -0.12 2.36 -0.04
H 0.02 2.61 -1.94
H 2.02 -2.69 3.87
H 0.70 0.49 -1.66
C -0.23 -0.30 0.13
N -0.85 -2.67 0.10
H -2.12 0.16 -3.79
C -1.21 0.50 -3.29
C -0.03 -0.26 -1.39

Rotational constants (GHz): 0.490, 0.258, 0.234

## CC(=O)NCNC(=O)Cc1ccc(C#N)cc1, C12H13N3O2

30
CC(=O)NCNC(=O)Cc1ccc(C#N)cc1 C12H13N3O2
C -0.78 -1.00 1.22
C -0.68 -1.84 0.11
H 1.95 0.12 -1.02
C 2.85 -2.97 0.37
H -1.94 2.61 -1.99
C -1.49 2.52 -1.00
C 0.37 1.24 -1.86
C 0.33 -0.82 2.04
H -2.27 0.60 -0.90
N -2.13 1.41 -0.33
H 2.20 0.57 -2.71
C 1.62 -2.31 0.66
C 0.51 -2.49 -0.18
N 3.86 -3.50 0.14
H 0.53 2.69 -0.43
C 1.84 0.92 -1.75
H -1.53 -1.98 -0.54
C 1.52 -1.47 1.77
N -0.06 2.32 -1.15
H 0.59 -3.14 -1.04
H -2.26 -0.16 2.54
H -1.65 3.43 -0.43
H -2.89 -0.67 0.97
C -2.05 -0.22 1.48
O -0.40 0.57 -2.52
H 2.38 -1.33 2.41
H 2.43 1.78 -1.42
O -1.30 2.06 1.68
H 0.26 -0.15 2.89
C -1.81 1.20 0.98

Rotational constants (GHz): 0.727, 0.349, 0.281